## Proton affinities (calculated, isolated molecules, 298.15 K, ±0.5 kcal/mol)

### C=COC(=O)CC#N

ion formed: atom; proton affinity (kcal/mol)
- C=COC(=O)CC#[NH+]: N; 186.5
- C=COC(=[OH+])CC#N: O; 184.9
- C=C[OH+]C(=O)CC#N: O; 164.8

### C=COC(=O)CC(=C)C

- C=COC(=[OH+])CC(=C)C: O; 200.7

### C=COC(=O)CC1CC1

- C=COC(=[OH+])CC1CC1: O; 201.4

### C=COC(=O)CC1CO1

- C=COC(=[OH+])CC1CO1: O; 205.2

### C=COC(=O)CCC

- C=COC(=[OH+])CCC: O; 196.9

### C=COC(=O)CCN

- C=COC(=O)CC[NH3+]: N; 223.3

### C=COC(=O)CCO

- C=COC(=[OH+])CCO: O; 204.7

### C=COC(=O)CCl

- C=COC(=[OH+])CCl: O; 192.1
- C=C[OH+]C(=O)CCl: O; 170.7